## Computed bond strengths of O=C(NCS)OCCl (isolated molecules, 298.15 K, ±0.5 kcal/mol)

bond	radicals formed	bond dissociation enthalpy (kcal/mol)
C-N	O=[C]OCCl + [NH]CS	103.0
C-N	[NH]C(=O)OCCl + [CH2]S	91.8
C-S	[CH2]NC(=O)OCCl + [SH]	70.8
C-O	O=[C]NCS + [O]CCl	97.4
C-O	[O]C(=O)NCS + [CH2]Cl	87.8
C-Cl	[CH2]OC(=O)NCS + [Cl]	82.9
N-H	O=C([N]CS)OCCl + [H]	109.0
C-H	O=C(N[CH]S)OCCl + [H]	93.7
S-H	O=C(NC[S])OCCl + [H]	88.6
C-H	O=C(NCS)O[CH]Cl + [H]	98.9